Binding of pairs of molecules, calculated (gas phase, best geometry found, against the relaxed molecules far apart, ±0.1 kcal/mol)

pair: binding energy (kcal/mol); closest contact
OC[C@@H](O)CBr with ethanol, CCO: 6.5; H···O 1.82 Å
C[C@@H](N)N=O with hydrogen bromide, Br: 7.6; N···H 1.73 Å